Calculated positions (Å) and forces (eV/Å, ±0.009), distorted molecules. Atoms in the order of the SMILES, hydrogens last

C=CC[C@](O)(CC(N)=O)OC

Energy above the relaxed shape: 8.327 eV

atom x y z Fx Fy Fz
C1 0.192 -0.813 -3.078 -1.537 -4.454 -0.748
C2 -0.580 -0.656 -2.024 -0.589 4.272 2.498
C3 -0.418 0.914 -1.204 -4.171 -0.468 -15.397
C4 -0.192 0.777 0.034 5.653 -2.992 14.620
O5 -0.143 1.989 0.776 -4.020 0.574 -6.501
C6 1.183 0.033 0.301 3.802 0.900 -0.508
C7 1.573 -0.046 1.764 0.874 -13.410 -5.872
N8 1.964 -1.345 2.403 -1.641 0.840 -14.861
O9 1.391 0.765 2.457 -1.853 12.653 9.791
O10 -1.059 -0.258 0.863 4.024 2.341 -2.010
C11 -2.270 0.276 0.875 -3.948 -17.236 -3.750
H12 0.856 -0.129 -3.466 1.374 1.432 -0.360
H13 0.148 -1.830 -3.628 -0.011 1.843 0.732
H14 -1.453 -1.143 -1.574 0.882 -0.626 -0.599
H15 0.412 1.335 -1.901 -1.387 -0.160 1.851
H16 -1.437 1.432 -1.468 1.934 -0.645 0.538
H17 0.289 1.875 1.531 2.968 -1.104 5.074
H18 2.190 0.785 -0.015 -2.969 -2.234 -0.051
H19 1.260 -1.007 -0.086 -0.141 1.097 -0.494
H20 2.067 -1.405 3.264 1.043 -0.703 9.643
H21 1.897 -2.155 1.720 0.361 1.313 2.193
H22 -2.813 -0.021 -0.168 0.695 1.186 1.980
H23 -2.827 -0.576 1.631 0.710 2.732 -1.691
H24 -2.448 1.097 1.122 -2.050 12.850 3.922

C=CO[C@H](/C=C/[C@@H]1CO1)OC(F)(F)F

Energy above the relaxed shape: 0.429 eV

atom x y z Fx Fy Fz
C1 1.077 0.588 3.639 -0.569 -0.588 -2.182
C2 1.342 0.652 2.319 -0.636 0.211 1.543
O3 0.354 0.376 1.419 0.130 0.097 -0.874
C4 0.777 0.292 0.108 -0.090 -1.518 -0.452
C5 -0.395 0.229 -0.848 2.932 0.117 0.207
C6 -1.615 0.460 -0.482 -1.847 0.512 1.264
C7 -2.725 0.435 -1.430 -2.177 -0.205 -0.211
C8 -3.186 -0.857 -2.055 -1.214 3.262 -0.295
O9 -2.487 0.172 -2.784 0.670 -0.570 -0.278
O10 1.522 -1.004 -0.038 -1.772 0.294 0.875
C11 2.687 -0.942 -0.636 -0.538 -0.507 0.045
F12 3.144 -2.190 -0.720 0.479 0.672 -0.124
F13 2.551 -0.437 -1.872 0.764 0.100 -0.049
F14 3.534 -0.171 0.060 0.576 -0.149 -0.582
H15 0.133 0.199 3.989 0.015 0.129 0.048
H16 1.851 0.802 4.297 1.033 0.400 1.120
H17 2.268 1.001 1.907 0.321 0.008 -0.070
H18 1.523 1.019 -0.194 -0.198 0.601 0.290
H19 -0.090 0.073 -1.871 -0.243 -0.125 -0.141
H20 -1.872 0.685 0.572 0.247 -0.215 -0.793
H21 -3.539 1.170 -1.288 0.642 -0.306 0.140
H22 -2.667 -1.699 -1.797 1.367 -2.040 0.287
H23 -4.220 -0.935 -2.373 0.112 -0.180 0.231